Distorted molecules, calculated positions (Å), relaxed positions (Å), forces (eV/Å, ±0.009) and work on the way back, half of force times distance (eV). Atoms in the order of the SMILES, hydrogens last

CC#CCOCF

atom x y z x0 y0 z0 Fx Fy Fz work
C1 2.516 0.466 -1.295 2.449 0.487 -1.340 -1.302 2.461 -1.770 0.109
C2 1.203 0.527 -0.681 1.131 0.616 -0.728 -5.069 1.377 1.429 0.210
C3 0.022 0.739 -0.255 0.042 0.730 -0.221 6.464 -1.786 -1.987 0.039
C4 -1.229 0.771 0.388 -1.284 0.850 0.388 -4.767 3.509 -0.643 0.270
O5 -1.530 -0.020 1.493 -1.453 -0.002 1.521 1.652 -0.924 1.191 0.072
C6 -1.337 -1.377 1.298 -1.383 -1.338 1.220 -4.441 3.442 -3.087 0.290
F7 -2.620 -1.716 0.586 -2.483 -1.729 0.474 1.926 -0.574 0.451 0.110
H8 3.223 1.117 -0.855 3.157 1.175 -0.885 0.502 0.919 0.574 0.001
H9 2.529 0.663 -2.397 2.396 0.702 -2.406 -0.417 0.012 0.920 0.024
H10 2.885 -0.454 -1.188 2.829 -0.526 -1.218 1.453 -3.751 0.426 0.088
H11 -2.140 0.638 -0.376 -2.056 0.638 -0.352 2.067 0.189 1.206 0.101
H12 -1.401 1.871 0.791 -1.436 1.857 0.765 0.354 -2.057 -0.782 0.018
H13 -1.483 -1.821 2.191 -1.408 -1.880 2.159 0.436 -1.784 2.615 0.027
H14 -0.555 -1.520 0.615 -0.502 -1.579 0.622 1.140 -1.033 -0.542 0.059

Sum of the work: 1.419 eV. Energy above the relaxed shape: 1.455 eV

O=[N+]([O-])C=C=CCCCl

atom x y z x0 y0 z0 Fx Fy Fz work
O1 -2.719 -2.875 -1.307 -2.719 -2.876 -1.294 0.214 0.020 -0.186 -0.001
N2 -2.108 -1.939 -0.814 -2.141 -1.923 -0.788 -2.229 1.591 0.800 0.060
O3 -2.651 -0.836 -0.498 -2.646 -0.845 -0.526 1.283 -1.877 -0.696 0.021
C4 -0.731 -2.163 -0.500 -0.724 -2.129 -0.490 1.075 0.989 0.523 0.023
C5 -0.076 -1.189 0.124 -0.043 -1.195 0.117 0.528 -0.143 0.122 0.009
C6 0.637 -0.253 0.732 0.625 -0.247 0.711 -0.441 -0.208 -1.497 0.018
C7 1.327 0.883 -0.046 1.305 0.869 -0.030 -1.261 -0.726 0.931 0.026
C8 0.716 2.219 0.248 0.701 2.220 0.309 -0.675 -1.117 2.657 0.086
Cl9 0.973 2.623 2.041 0.964 2.630 2.027 -0.080 -0.131 -0.798 0.005
H10 -0.357 -3.134 -0.813 -0.361 -3.091 -0.810 -0.057 0.380 0.114 0.008
H11 0.703 -0.230 1.799 0.665 -0.235 1.794 -0.060 -0.033 0.459 0.000
H12 2.355 0.887 0.209 2.367 0.878 0.218 1.062 0.043 0.157 0.007
H13 1.206 0.700 -1.082 1.208 0.709 -1.104 0.036 -0.260 -1.132 0.011
H14 1.132 3.015 -0.248 1.170 3.009 -0.273 1.157 1.641 -1.276 0.033
H15 -0.348 2.242 0.140 -0.372 2.229 0.142 -0.553 -0.169 -0.181 0.008

Sum of the work: 0.314 eV. Energy above the relaxed shape: 0.315 eV

FCC1C=CC=CC=C1

atom x y z x0 y0 z0 Fx Fy Fz work
F1 -1.111 0.341 -2.702 -1.111 0.306 -2.801 3.682 0.999 -5.893 0.274
C2 -1.698 0.068 -1.647 -1.773 0.208 -1.581 -3.902 7.477 6.688 0.890
C3 -0.723 0.182 -0.374 -0.772 0.069 -0.462 -5.853 -5.746 -1.489 0.534
C4 0.284 1.158 -0.297 0.154 1.246 -0.361 -15.810 -3.580 -18.475 1.461
C5 0.967 1.374 0.536 0.920 1.430 0.732 16.334 3.154 22.851 1.944
C6 1.048 0.335 1.707 1.056 0.476 1.809 1.009 8.037 2.111 0.678
C7 1.013 -0.968 1.667 1.014 -0.877 1.678 0.757 7.538 7.175 0.383
C8 0.815 -1.581 0.665 0.826 -1.597 0.438 -3.736 -9.753 -19.780 2.303
C9 -0.086 -1.072 -0.653 0.080 -1.161 -0.594 5.327 -0.458 11.534 0.803
H10 -2.464 -0.583 -1.829 -2.426 -0.662 -1.635 -1.210 -2.991 0.684 0.162
H11 -2.560 1.115 -1.406 -2.373 1.110 -1.462 1.938 -2.161 -0.638 0.204
H12 -1.455 -0.011 0.494 -1.333 -0.006 0.478 1.385 0.859 -0.617 0.092
H13 0.043 1.767 -1.044 0.191 1.950 -1.183 0.162 3.259 -3.326 0.541
H14 1.496 2.333 0.748 1.499 2.341 0.813 -0.091 -1.100 -0.459 -0.019
H15 1.340 0.884 2.722 1.345 0.871 2.776 -0.546 -1.416 -2.126 -0.050
H16 1.286 -1.446 2.443 1.272 -1.467 2.549 1.997 -3.154 5.811 0.327
H17 1.413 -2.602 0.371 1.349 -2.541 0.340 -1.861 2.220 1.113 0.110
H18 0.094 -1.684 -1.370 0.079 -1.694 -1.536 0.416 -3.184 -5.168 0.442

Sum of the work: 11.079 eV. Energy above the relaxed shape: 10.739 eV

C=CCC/C(F)=N/C

atom x y z x0 y0 z0 Fx Fy Fz work
C1 -0.673 -2.301 -0.690 -0.673 -2.301 -0.690 -0.021 0.007 0.003 0.000
C2 -0.872 -1.655 0.456 -0.872 -1.655 0.456 0.040 0.027 0.024 0.000
C3 -1.674 -0.398 0.583 -1.674 -0.398 0.583 -0.632 -0.386 0.322 0.000
C4 -0.820 0.787 1.051 -0.820 0.787 1.051 -4.180 -0.627 2.194 0.000
C5 0.038 1.092 0.048 0.283 1.085 0.096 14.833 0.272 1.246 1.846
F6 -0.197 1.396 -1.142 -0.197 1.396 -1.142 -2.653 0.811 -3.436 0.000
N7 1.507 1.055 0.340 1.507 1.055 0.340 -6.418 -0.176 -0.025 0.000
C8 2.433 1.357 -0.743 2.433 1.357 -0.743 -0.826 0.010 -0.107 0.000
H9 -0.075 -3.199 -0.732 -0.075 -3.199 -0.732 0.005 -0.014 -0.005 0.000
H10 -1.107 -1.946 -1.616 -1.107 -1.946 -1.616 -0.004 0.001 -0.008 0.000
H11 -0.412 -2.029 1.365 -0.412 -2.029 1.365 0.000 0.015 -0.009 0.000
H12 -2.477 -0.539 1.308 -2.477 -0.539 1.308 -0.054 -0.067 -0.043 0.000
H13 -2.137 -0.158 -0.374 -2.137 -0.158 -0.374 -0.041 -0.009 -0.013 0.000
H14 -1.449 1.674 1.146 -1.449 1.674 1.146 -0.571 -0.048 0.433 0.000
H15 -0.364 0.584 2.017 -0.364 0.584 2.017 0.436 0.146 -0.415 0.000
H16 3.438 1.413 -0.336 3.438 1.413 -0.336 -0.028 -0.010 0.082 0.000
H17 2.191 2.301 -1.231 2.191 2.301 -1.231 0.060 0.080 -0.117 0.000
H18 2.404 0.571 -1.498 2.404 0.571 -1.498 0.055 -0.034 -0.124 0.000

Sum of the work: 1.846 eV. Energy above the relaxed shape: 2.107 eV

OB(O)CC(=S)OCOC(F)(F)F

atom x y z x0 y0 z0 Fx Fy Fz work
O1 1.898 -3.439 -0.577 1.898 -3.439 -0.577 -0.030 0.239 0.207 0.000
B2 0.717 -2.784 -0.714 0.717 -2.784 -0.714 -0.632 -0.942 -1.135 0.000
O3 -0.122 -3.108 -1.725 -0.122 -3.108 -1.725 0.143 -0.328 -0.602 0.000
C4 0.196 -1.750 0.290 0.378 -1.683 0.389 6.699 2.218 3.172 0.841
C5 -0.387 -0.516 -0.127 -0.387 -0.516 -0.127 -1.929 0.952 -1.136 0.000
S6 -1.894 -0.591 -0.759 -1.894 -0.591 -0.759 -0.464 0.434 -0.232 0.000
O7 0.348 0.607 -0.028 0.348 0.607 -0.028 0.287 -0.605 0.225 0.000
C8 -0.201 1.821 -0.493 -0.201 1.821 -0.493 -0.086 -0.013 0.011 0.000
O9 -1.100 2.366 0.447 -1.100 2.366 0.447 0.027 -0.008 -0.013 0.000
C10 -0.545 3.149 1.396 -0.545 3.149 1.396 0.039 -0.010 0.016 0.000
F11 0.392 2.514 2.101 0.392 2.514 2.101 -0.024 0.009 -0.015 0.000
F12 -1.501 3.538 2.211 -1.501 3.538 2.211 -0.016 0.001 0.005 0.000
F13 0.036 4.232 0.872 0.036 4.232 0.872 -0.002 -0.002 -0.004 0.000
H14 2.006 -4.116 -1.248 2.006 -4.116 -1.248 -0.043 0.037 -0.003 0.000
H15 -0.931 -2.582 -1.704 -0.931 -2.582 -1.704 0.014 -0.035 0.015 0.000
H16 -0.249 -2.192 1.125 -0.249 -2.192 1.125 -1.328 -0.743 1.001 0.000
H17 1.287 -1.349 0.883 1.287 -1.349 0.883 -2.644 -1.164 -1.526 0.000
H18 -0.778 1.654 -1.395 -0.778 1.654 -1.395 -0.009 -0.014 0.001 0.000
H19 0.647 2.479 -0.652 0.647 2.479 -0.652 -0.002 -0.030 0.013 0.000

Sum of the work: 0.841 eV. Energy above the relaxed shape: 0.983 eV

C=C(C)[C@@H]1C[C@H]1c1ccc(N)cc1

atom x y z x0 y0 z0 Fx Fy Fz work
C1 2.190 1.801 -2.083 2.240 1.783 -2.084 0.865 -1.376 0.930 0.034
C2 2.507 0.610 -1.491 2.504 0.617 -1.491 -0.973 0.281 -0.583 0.002
C3 3.841 -0.035 -1.542 3.872 0.002 -1.513 2.158 1.862 -0.292 0.064
C4 1.538 -0.259 -0.793 1.477 -0.179 -0.768 -0.813 1.691 -0.184 0.090
C5 0.692 -1.233 -1.505 0.706 -1.239 -1.509 0.892 -1.924 -0.104 0.012
C6 0.064 -0.050 -1.060 0.001 -0.006 -1.001 -2.743 2.467 2.666 0.219
C7 -0.922 -0.077 0.085 -0.951 -0.073 0.136 -0.821 -0.795 2.035 0.062
C8 -1.991 0.822 0.227 -1.995 0.847 0.226 -0.047 0.865 -0.941 0.011
C9 -2.946 0.853 1.275 -2.894 0.827 1.284 2.174 -2.210 -0.681 0.082
C10 -2.860 -0.149 2.208 -2.775 -0.126 2.294 1.733 -0.760 1.823 0.143
N11 -3.693 -0.139 3.343 -3.637 -0.115 3.398 2.190 -2.280 0.649 0.052
C12 -1.708 -1.043 2.232 -1.733 -1.051 2.215 -2.146 1.297 -1.222 0.032
C13 -0.840 -1.041 1.175 -0.841 -1.023 1.153 -0.333 1.682 -1.536 0.032
H14 1.220 2.295 -2.008 1.257 2.231 -2.045 0.367 -0.348 -0.039 0.019
H15 3.014 2.303 -2.567 3.011 2.320 -2.618 -0.161 0.304 -0.199 0.008
H16 3.904 -1.007 -1.976 3.836 -0.990 -1.965 -0.552 -0.644 -0.808 0.009
H17 4.537 0.657 -2.103 4.576 0.616 -2.070 -0.431 -0.918 0.593 0.020
H18 4.294 -0.232 -0.559 4.249 -0.124 -0.497 -0.341 0.529 0.055 0.038
H19 1.761 -0.462 0.224 1.747 -0.441 0.250 0.245 -0.336 0.726 0.004
H20 0.818 -1.290 -2.522 0.869 -1.305 -2.575 0.500 -0.387 -2.229 0.075
H21 0.525 -2.166 -1.024 0.501 -2.175 -1.011 -0.382 -0.526 0.294 0.009
H22 -0.280 0.754 -1.704 -0.272 0.712 -1.762 0.597 -0.369 -0.566 0.027
H23 -2.146 1.583 -0.546 -2.108 1.596 -0.548 0.293 -0.188 0.126 0.004
H24 -3.692 1.564 1.401 -3.691 1.557 1.330 -1.140 1.312 -0.337 0.007
H25 -3.801 -1.060 3.806 -3.748 -1.015 3.836 0.095 1.112 -0.616 0.018
H26 -4.537 0.279 3.180 -4.533 0.302 3.209 -2.471 1.090 -0.325 0.003
H27 -1.662 -1.776 2.996 -1.620 -1.795 2.994 0.186 -0.507 0.601 0.008
H28 -0.088 -1.768 1.115 -0.047 -1.758 1.126 1.057 -0.924 0.161 0.018

Sum of the work: 1.103 eV. Energy above the relaxed shape: 1.097 eV